**Isomers of C12H17NO, computed (gas phase, 298.15 K, ±1 kJ/mol)**

| isomer | relative enthalpy (kJ/mol) |
| --- | --- |
| c1nc2c(o1)CC[C@@H]1CCCCC[C@H]21 | 0.0 |
| c1nc2c(o1)CC[C@@H]1CCCCC[C@@H]21 | 2.6 |